Calculated positions (bohr), molecules relaxed and distorted. Atoms in the order of the SMILES, hydrogens last

# CC(=O)NC/C(O)=N/O

Relaxed:
atom x y z
C1 0.858 -4.604 2.452
C2 0.569 -1.833 1.908
O3 -0.675 -0.443 3.299
N4 1.712 -0.940 -0.182
C5 1.698 1.741 -0.808
C6 -0.818 2.688 -1.675
O7 -2.763 2.710 -0.033
N8 -1.031 3.502 -3.937
O9 -3.434 4.378 -4.532
H10 -0.955 -5.523 2.134
H11 1.337 -4.828 4.436
H12 2.289 -5.504 1.286
H13 2.602 -2.147 -1.340
H14 3.046 2.066 -2.318
H15 2.284 2.795 0.866
H16 -2.248 1.789 1.489
H17 -4.469 4.153 -3.039

0.0290 hartree higher:
atom x y z
C1 0.858 -4.681 2.503
C2 0.596 -1.911 1.857
O3 -0.672 -0.486 3.316
N4 1.797 -1.028 -0.169
C5 1.640 1.623 -0.812
C6 -0.842 2.763 -1.675
O7 -2.780 2.704 -0.013
N8 -1.061 3.464 -3.893
O9 -3.355 4.367 -4.526
H10 -0.977 -5.444 2.158
H11 1.222 -4.929 4.447
H12 2.230 -5.470 1.163
H13 2.464 -2.124 -1.323
H14 2.898 2.087 -2.247
H15 2.329 2.683 0.809
H16 -2.259 1.826 1.573
H17 -4.399 4.252 -3.187

# C#CCC/C(=N/O)[N+](=O)[O-]

0.0520 hartree higher:
atom x y z
C1 -0.663 -7.043 0.190
C2 -0.869 -4.720 -0.475
C3 -1.322 -2.145 -0.934
C4 0.686 -0.465 0.578
C5 0.547 2.110 0.171
N6 -1.174 3.139 -1.455
O7 -0.957 5.619 -1.353
N8 2.282 3.659 1.576
O9 4.173 4.444 0.570
O10 1.677 4.400 3.714
H11 -0.363 -9.032 0.506
H12 -3.105 -1.630 -0.560
H13 -0.929 -1.837 -2.866
H14 2.622 -1.088 0.133
H15 0.369 -0.974 2.697
H16 -2.294 6.110 -2.576

Relaxed:
atom x y z
C1 -0.649 -7.092 0.055
C2 -0.943 -4.881 -0.405
C3 -1.244 -2.185 -0.915
C4 0.652 -0.640 0.615
C5 0.397 2.124 0.166
N6 -1.212 3.109 -1.306
O7 -1.027 5.725 -1.358
N8 2.194 3.723 1.587
O9 4.187 4.212 0.542
O10 1.545 4.365 3.702
H11 -0.408 -9.043 0.450
H12 -3.161 -1.597 -0.450
H13 -0.983 -1.821 -2.924
H14 2.580 -1.201 0.140
H15 0.406 -0.995 2.632
H16 -2.333 6.198 -2.527

# CCCC#CN

0.1728 hartree higher:
atom x y z
C1 1.409 0.319 -3.302
C2 0.091 -2.015 -2.301
C3 -2.144 -1.350 -0.659
C4 -1.015 0.095 1.977
C5 -0.409 0.987 3.544
N6 0.155 2.503 5.672
H7 2.833 -0.006 -4.551
H8 0.199 1.603 -4.676
H9 1.910 1.649 -1.948
H10 -0.519 -3.027 -3.996
H11 1.321 -3.230 -1.378
H12 -3.431 -0.072 -1.711
H13 -2.922 -2.828 0.192
H14 1.114 1.462 6.816
H15 1.486 4.068 5.353

Relaxed:
atom x y z
C1 1.424 0.343 -3.364
C2 0.071 -1.948 -2.284
C3 -2.074 -1.218 -0.488
C4 -1.208 0.127 1.769
C5 -0.431 1.217 3.613
N6 0.283 2.483 5.740
H7 2.955 -0.215 -4.621
H8 0.118 1.522 -4.440
H9 2.216 1.495 -1.855
H10 -0.719 -3.084 -3.816
H11 1.411 -3.145 -1.271
H12 -3.436 -0.039 -1.496
H13 -3.095 -2.909 0.105
H14 1.121 1.365 7.033
H15 1.361 4.011 5.379

# O=C(/C=C/B(O)O)Cc1ccc(C(F)(F)F)cc1

0.2866 hartree higher:
atom x y z
O1 -1.025 0.507 -6.684
C2 0.259 -0.182 -4.786
C3 -0.175 -2.843 -4.050
C4 1.082 -3.819 -2.070
B5 0.639 -6.803 -1.439
O6 -0.700 -8.078 -3.287
O7 1.206 -8.021 0.453
C8 1.925 1.366 -3.391
C9 0.860 1.992 -0.768
C10 -1.657 3.217 -0.762
C11 -2.735 3.788 1.574
C12 -1.312 3.772 3.567
C13 -2.292 4.410 6.308
F14 -2.476 2.402 7.619
F15 -4.306 5.461 6.102
F16 -0.515 5.972 7.767
C17 1.532 2.507 3.613
C18 1.932 1.970 1.356
H19 -1.240 -3.873 -5.530
H20 2.021 -2.953 -1.027
H21 -1.103 -9.907 -2.742
H22 2.396 -6.969 1.906
H23 2.303 3.252 -4.544
H24 3.929 0.603 -3.040
H25 -2.820 3.354 -2.527
H26 -4.459 4.698 1.811
H27 2.366 2.639 5.311
H28 4.389 1.502 1.243

Relaxed:
atom x y z
O1 -1.038 0.690 -6.682
C2 0.202 -0.176 -4.953
C3 -0.075 -2.877 -4.259
C4 1.028 -3.993 -2.267
B5 0.567 -6.841 -1.621
O6 -0.778 -8.267 -3.276
O7 1.444 -7.953 0.534
C8 1.986 1.503 -3.458
C9 0.872 2.250 -0.939
C10 -1.587 3.182 -0.796
C11 -2.620 3.885 1.514
C12 -1.188 3.664 3.702
C13 -2.265 4.358 6.227
F14 -2.707 2.305 7.650
F15 -4.448 5.605 6.030
F16 -0.677 5.822 7.548
C17 1.274 2.746 3.587
C18 2.288 2.045 1.274
H19 -1.321 -3.938 -5.490
H20 2.231 -2.851 -1.058
H21 -0.983 -9.973 -2.699
H22 2.335 -6.828 1.632
H23 2.308 3.178 -4.612
H24 3.790 0.556 -3.170
H25 -2.702 3.361 -2.501
H26 -4.525 4.607 1.611
H27 2.388 2.596 5.293
H28 4.207 1.343 1.183

# O=C(CC(=O)c1ccncc1)B(O)O

0.0650 hartree higher:
atom x y z
O1 4.334 2.202 2.087
C2 2.150 2.184 2.819
C3 0.738 -0.328 3.046
C4 -1.410 -0.411 1.162
O5 -3.400 0.647 1.631
C6 -1.025 -1.708 -1.305
C7 1.364 -2.347 -2.201
C8 1.545 -3.483 -4.566
N9 -0.444 -4.027 -6.014
C10 -2.727 -3.403 -5.126
C11 -3.116 -2.234 -2.814
B12 1.311 4.787 3.510
O13 2.351 6.859 3.790
O14 -1.666 5.058 4.107
H15 -0.117 -0.421 4.918
H16 2.070 -1.868 2.800
H17 3.059 -1.942 -1.138
H18 3.375 -3.984 -5.329
H19 -4.312 -3.858 -6.333
H20 -4.988 -1.734 -2.177
H21 4.051 6.400 3.338
H22 -2.644 3.570 3.699

Relaxed:
atom x y z
O1 4.334 2.202 2.087
C2 2.150 2.184 2.819
C3 0.738 -0.328 3.046
C4 -1.410 -0.411 1.162
O5 -3.400 0.647 1.631
C6 -1.025 -1.708 -1.305
C7 1.364 -2.347 -2.201
C8 1.545 -3.483 -4.566
N9 -0.444 -4.027 -6.014
C10 -2.727 -3.403 -5.126
C11 -3.116 -2.234 -2.814
B12 0.815 4.832 3.610
O13 2.351 6.859 3.790
O14 -1.666 5.058 4.107
H15 -0.117 -0.421 4.918
H16 2.070 -1.868 2.800
H17 3.059 -1.942 -1.138
H18 3.375 -3.984 -5.329
H19 -4.312 -3.858 -6.333
H20 -4.988 -1.734 -2.177
H21 4.051 6.400 3.338
H22 -2.644 3.570 3.699

# Nc1cc([N+](=O)[O-])n[nH]1

Relaxed:
atom x y z
N1 -3.784 2.515 0.647
C2 -1.528 1.176 0.464
C3 -0.649 -0.593 -1.230
C4 1.825 -1.049 -0.380
N5 3.599 -2.795 -1.510
O6 2.869 -3.862 -3.433
O7 5.647 -3.086 -0.506
N8 2.478 0.261 1.635
N9 0.389 1.628 2.104
H10 -4.955 2.127 -0.803
H11 -4.697 2.228 2.298
H12 -1.611 -1.452 -2.795
H13 0.417 2.905 3.507

0.1055 hartree higher:
atom x y z
N1 -3.933 2.491 0.899
C2 -1.364 1.003 0.409
C3 -0.769 -0.746 -1.246
C4 1.687 -1.089 -0.334
N5 3.741 -3.014 -1.640
O6 2.639 -4.017 -3.458
O7 5.689 -2.898 -0.493
N8 2.580 0.250 1.549
N9 0.329 1.753 2.093
H10 -4.998 2.124 -0.687
H11 -4.791 2.067 2.234
H12 -1.900 -1.517 -2.783
H13 0.420 2.998 3.651

# CC(C)[C@@H](CO)Cc1ccc(N)cc1

0.0208 hartree higher:
atom x y z
C1 -4.372 -0.611 4.574
C2 -1.920 -1.262 3.337
C3 -0.265 -2.991 4.950
C4 -2.324 -2.431 0.601
C5 -4.195 -0.862 -0.904
O6 -3.674 1.747 -0.860
C7 0.124 -2.941 -0.905
C8 1.613 -0.618 -1.692
C9 3.166 0.606 -0.128
C10 4.468 2.821 -0.937
C11 4.176 3.708 -3.243
N12 5.301 5.942 -4.151
C13 2.497 2.447 -4.981
C14 1.317 0.299 -4.135
H15 -4.035 0.019 6.511
H16 -5.517 -2.327 4.736
H17 -5.388 0.726 3.541
H18 -0.877 0.494 3.040
H19 -1.220 -4.782 5.167
H20 1.624 -3.395 4.189
H21 -0.090 -2.162 6.788
H22 -3.190 -4.240 0.905
H23 -6.078 -1.062 -0.206
H24 -4.145 -1.499 -2.862
H25 -2.049 2.034 -1.680
H26 1.326 -4.185 0.292
H27 -0.392 -4.030 -2.468
H28 3.511 -0.064 1.773
H29 5.745 3.771 0.351
H30 5.552 6.093 -6.006
H31 6.904 6.359 -3.125
H32 2.284 3.195 -6.845
H33 0.105 -0.653 -5.474

Relaxed:
atom x y z
C1 -4.362 -0.673 4.583
C2 -1.864 -1.257 3.264
C3 -0.283 -2.992 4.939
C4 -2.309 -2.411 0.638
C5 -4.163 -0.846 -0.941
O6 -3.697 1.792 -0.911
C7 0.135 -2.965 -0.852
C8 1.578 -0.670 -1.721
C9 3.226 0.630 -0.118
C10 4.484 2.792 -0.906
C11 4.146 3.732 -3.349
N12 5.317 5.973 -4.105
C13 2.525 2.437 -4.976
C14 1.280 0.272 -4.167
H15 -4.019 0.000 6.499
H16 -5.530 -2.372 4.717
H17 -5.423 0.776 3.584
H18 -0.857 0.529 3.017
H19 -1.212 -4.823 5.163
H20 1.601 -3.335 4.188
H21 -0.065 -2.170 6.816
H22 -3.227 -4.249 0.935
H23 -6.069 -1.069 -0.202
H24 -4.176 -1.563 -2.885
H25 -2.062 2.081 -1.648
H26 1.370 -4.166 0.279
H27 -0.388 -4.071 -2.514
H28 3.533 -0.057 1.783
H29 5.740 3.767 0.383
H30 5.570 6.123 -5.983
H31 6.920 6.370 -3.162
H32 2.241 3.128 -6.880
H33 0.045 -0.709 -5.472